Enthalpies of homolysis, computed (gas phase, 298.15 K, ±2 kJ/mol):

**CSC1CCN(F)CC1**

| bond | radicals formed | enthalpy of homolysis (kJ/mol) |
| --- | --- | --- |
| C-H | CSC1[CH]CN(F)CC1 + [H] | 415.6 |
| C-H | CSC1C[CH]N(F)CC1 + [H] | 402.3 |
| C-H | [CH2]SC1CCN(F)CC1 + [H] | 391.5 |
| C-H | CS[C]1CCN(F)CC1 + [H] | 387.1 |
| C-S | [CH3] + FN1CCC([S])CC1 | 309.4 |
| C-S | C[S] + FN1CC[CH]CC1 | 302.7 |
| F-N | CSC1CC[N]CC1 + [F] | 302.3 |

**CC(=O)C(C)(C)CC=O**

| bond | radicals formed | enthalpy of homolysis (kJ/mol) |
| --- | --- | --- |
| C-H | [CH2]C(C)(CC=O)C(C)=O + [H] | 424.2 |
| C-H | [CH2]C(=O)C(C)(C)CC=O + [H] | 404.4 |
| C-H | CC(=O)C(C)(C)[CH]C=O + [H] | 387.3 |
| C-H | CC(=O)C(C)(C)C[C]=O + [H] | 375.9 |
| C-C | [CH3] + CC(C)([C]=O)CC=O | 354.8 |
| C-C | [CH2]C(C)(C)C(C)=O + [CH]=O | 353.8 |
| C-C | C[C]=O + C[C](C)CC=O | 336.1 |
| C-C | C[C](CC=O)C(C)=O + [CH3] | 330.1 |
| C-C | C[C](C)C(C)=O + [CH2]C=O | 299.4 |

**NCCC#CCC1CC1**

| bond | radicals formed | enthalpy of homolysis (kJ/mol) |
| --- | --- | --- |
| C-C | [CH2]CN + [C]#CCC1CC1 | 526.7 |
| C-C | [C]#CCCN + [CH2]C1CC1 | 509.2 |
| C-H | NCCC#CCC1[CH]C1 + [H] | 455.6 |
| C-H | NCCC#CC[C]1CC1 + [H] | 447.8 |
| N-H | [NH]CCC#CCC1CC1 + [H] | 422.2 |
| C-H | N[CH]CC#CCC1CC1 + [H] | 387.0 |
| C-H | NC[CH]C#CCC1CC1 + [H] | 374.5 |
| C-N | [NH2] + [CH2]CC#CCC1CC1 | 366.9 |
| C-C | [CH2]C#CCCN + [CH]1CC1 | 366.3 |
| C-H | NCCC#C[CH]C1CC1 + [H] | 361.0 |
| C-C | [CH2]N + [CH2]C#CCC1CC1 | 301.9 |

**CSC(CO)CO**

| bond | radicals formed | enthalpy of homolysis (kJ/mol) |
| --- | --- | --- |
| O-H | CSC(C[O])CO + [H] | 444.8 |
| C-H | [CH2]SC(CO)CO + [H] | 395.4 |
| C-O | [CH2]C(CO)SC + [OH] | 390.9 |
| C-H | CSC([CH]O)CO + [H] | 388.8 |
| C-H | CS[C](CO)CO + [H] | 383.8 |
| C-C | CS[CH]CO + [CH2]O | 338.8 |
| C-S | C[S] + OC[CH]CO | 311.2 |
| C-S | [CH3] + OCC([S])CO | 308.8 |